Conformers (calculated, gas phase, atoms numbered as in the SMILES, hydrogens last, ±0.004 eV):

COCNC(=O)NCS(C)(=O)=O

| conformer | shape | ΔE (eV) |
| --- | --- | --- |
| 1 | C1-O2-C3-N4 65°; O2-C3-N4-C5 67°; C3-N4-C5-O6 165°; N4-C5-N7-C8 -172°; C5-N7-C8-S9 90°; hydrogen bond N7-H···O2 2.08 Å | 0.000 |
| 2 | C1-O2-C3-N4 -66°; O2-C3-N4-C5 -72°; C3-N4-C5-O6 -160°; N4-C5-N7-C8 -177°; C5-N7-C8-S9 96°; hydrogen bond N7-H···O2 2.15 Å | 0.051 |
| 3 | C1-O2-C3-N4 -66°; O2-C3-N4-C5 -73°; C3-N4-C5-O6 -157°; N4-C5-N7-C8 -174°; C5-N7-C8-S9 95°; hydrogen bond N7-H···O2 2.14 Å | 0.052 |
| 4 | C1-O2-C3-N4 177°; O2-C3-N4-C5 -67°; C3-N4-C5-O6 -176°; N4-C5-N7-C8 178°; C5-N7-C8-S9 -95°; hydrogen bond N7-H···O2 2.17 Å | 0.073 |

C[C@@H](c1cc(F)c(C(=O)CF)c(/C=N/O)c1)[C@@H]1CSN[C@@H]1NO

| conformer | shape | ΔE (eV) |
| --- | --- | --- |
| 1 | C1-C2-C3-C4 -122°; C5-C7-C8-O9 135°; C7-C8-C10-F11 -26°; C7-C12-C13-N14 178°; C13-N14-O15-H32 178° | 0.000 |
| 2 | C1-C2-C3-C4 59°; C5-C7-C8-O9 65°; C7-C8-C10-F11 -6°; C7-C12-C13-N14 14°; C13-N14-O15-H32 -175° | 0.039 |
| 3 | C1-C2-C3-C4 47°; C5-C7-C8-O9 96°; C7-C8-C10-F11 -178°; C7-C12-C13-N14 -16°; C13-N14-O15-H32 -177° | 0.076 |
| 4 | C1-C2-C3-C4 -131°; C5-C7-C8-O9 98°; C7-C8-C10-F11 -3°; C7-C12-C13-N14 -16°; C13-N14-O15-H32 -179° | 0.143 |
| 5 | C1-C2-C3-C4 48°; C5-C7-C8-O9 95°; C7-C8-C10-F11 -178°; C7-C12-C13-N14 -14°; C13-N14-O15-H32 -177° | 0.167 |

C[C@@H](c1cc(F)c(C(=O)CF)c(/C=N/O)c1)[C@H]1CSN[C@@H]1NO

| conformer | shape | ΔE (eV) |
| --- | --- | --- |
| 1 | C1-C2-C3-C4 -153°; C5-C7-C8-O9 135°; C7-C8-C10-F11 -25°; C7-C12-C13-N14 -177°; C13-N14-O15-H32 180° | 0.000 |
| 2 | C1-C2-C3-C4 50°; C5-C7-C8-O9 -135°; C7-C8-C10-F11 24°; C7-C12-C13-N14 -174°; C13-N14-O15-H32 -180° | 0.021 |
| 3 | C1-C2-C3-C4 25°; C5-C7-C8-O9 134°; C7-C8-C10-F11 -26°; C7-C12-C13-N14 178°; C13-N14-O15-H32 179° | 0.087 |
| 4 | C1-C2-C3-C4 -115°; C5-C7-C8-O9 127°; C7-C8-C10-F11 -179°; C7-C12-C13-N14 -172°; C13-N14-O15-H32 -180° | 0.124 |
| 5 | C1-C2-C3-C4 -118°; C5-C7-C8-O9 68°; C7-C8-C10-F11 -7°; C7-C12-C13-N14 10°; C13-N14-O15-H32 -176° | 0.151 |

C[C@@H](c1cc(F)c(C(=O)CF)c(/C=N\O)c1)[C@@H]1CSN[C@@H]1NO

| conformer | shape | ΔE (eV) |
| --- | --- | --- |
| 1 | C1-C2-C3-C4 56°; C5-C7-C8-O9 -133°; C7-C8-C10-F11 24°; C7-C12-C13-N14 139°; C13-N14-O15-H32 -176° | 0.000 |
| 2 | C1-C2-C3-C4 55°; C5-C7-C8-O9 140°; C7-C8-C10-F11 -29°; C7-C12-C13-N14 146°; C13-N14-O15-H32 -175°; hydrogen bond N20-H···O23 2.16 Å | 0.052 |
| 3 | C1-C2-C3-C4 44°; C5-C7-C8-O9 -141°; C7-C8-C10-F11 29°; C7-C12-C13-N14 117°; C13-N14-O15-H32 -178°; hydrogen bond O23-H···O15 2.02 Å | 0.086 |
| 4 | C1-C2-C3-C4 -121°; C5-C7-C8-O9 133°; C7-C8-C10-F11 -24°; C7-C12-C13-N14 -139°; C13-N14-O15-H32 175° | 0.121 |

CC(=O)[C@@]1(S(C)(=O)=O)C[C@@]2(Cl)C[C@@H](OC(F)(F)F)[C@H](Cl)[C@H]21

| conformer | shape | ΔE (eV) |
| --- | --- | --- |
| 1 | C1-C2-C4-S5 -91°; C2-C4-S5-C6 -65°; C12-C13-O14-C15 -148°; C13-O14-C15-F16 -55° | 0.000 |
| 2 | C1-C2-C4-S5 80°; C2-C4-S5-C6 61°; C12-C13-O14-C15 -143°; C13-O14-C15-F16 65° | 0.136 |
| 3 | C1-C2-C4-S5 -95°; C2-C4-S5-C6 -68°; C12-C13-O14-C15 -97°; C13-O14-C15-F16 57° | 0.137 |
| 4 | C1-C2-C4-S5 82°; C2-C4-S5-C6 62°; C12-C13-O14-C15 -99°; C13-O14-C15-F16 178° | 0.153 |
| 5 | C1-C2-C4-S5 -95°; C2-C4-S5-C6 -69°; C12-C13-O14-C15 -150°; C13-O14-C15-F16 56° | 0.189 |

CC(=O)[C@@]1(S(C)(=O)=O)C[C@@]2(Cl)C[C@H](OC(F)(F)F)[C@@H](Cl)[C@H]21

| conformer | shape | ΔE (eV) |
| --- | --- | --- |
| 1 | C1-C2-C4-S5 30°; C2-C4-S5-C6 170°; C12-C13-O14-C15 97°; C13-O14-C15-F16 63° | 0.000 |
| 2 | C1-C2-C4-S5 37°; C2-C4-S5-C6 60°; C12-C13-O14-C15 95°; C13-O14-C15-F16 62° | 0.043 |
| 3 | C1-C2-C4-S5 27°; C2-C4-S5-C6 -73°; C12-C13-O14-C15 93°; C13-O14-C15-F16 63° | 0.060 |
| 4 | C1-C2-C4-S5 -92°; C2-C4-S5-C6 -68°; C12-C13-O14-C15 92°; C13-O14-C15-F16 -176° | 0.079 |